Bond lengths and angles, computed (isolated molecules, atoms numbered as in the SMILES, hydrogens last):

C=CC[C@@H](Cc1ccc(F)cc1)C(=O)O:

bond,length (Å)
C1=C2,1.332
C2-C3,1.496
C3-C4,1.542
C4-C5,1.528
C5-C6,1.505
C6:C7,1.395
C7:C8,1.391
C8:C9,1.382
C9-F10,1.345
C9:C11,1.383
C11:C12,1.390
C4-C13,1.508
C13=O14,1.204
C13-O15,1.348
C12:C6,1.396
C1-H16,1.082
C1-H17,1.080
C2-H18,1.086
C3-H19,1.093
C3-H20,1.092
C4-H21,1.092
C5-H22,1.090
C5-H23,1.090
C7-H24,1.081
C8-H25,1.080
C11-H26,1.080
C12-H27,1.083
O15-H28,0.966

angle,value (degrees)
C1-C2-C3,124.4
C2-C3-C4,112.2
C3-C4-C5,111.9
C3-C4-C13,107.5
C5-C4-C13,110.7
C4-C5-C6,112.7
C5-C6-C7,121.2
C5-C6-C12,120.3
C7-C6-C12,118.5
C6-C7-C8,121.1
C7-C8-C9,118.5
C8-C9-F10,118.9
C8-C9-C11,122.2
F10-C9-C11,118.8

C=C(C)NC(=S)NC(=C)C:

bond,length (Å)
C1=C2,1.341
C2-C3,1.499
C2-N4,1.400
N4-C5,1.379
C5=S6,1.658
C5-N7,1.352
N7-C8,1.409
C8=C9,1.335
C8-C10,1.500
C1-H11,1.079
C1-H12,1.078
C3-H13,1.091
C3-H14,1.090
C3-H15,1.086
N4-H16,1.007
N7-H17,1.008
C9-H18,1.075
C9-H19,1.080
C10-H20,1.092
C10-H21,1.092
C10-H22,1.085

angle,value (degrees)
C1-C2-C3,122.3
C1-C2-N4,125.5
C3-C2-N4,112.2
C2-N4-C5,131.9
N4-C5-S6,118.2
N4-C5-N7,114.2
S6-C5-N7,127.6
C5-N7-C8,131.9
N7-C8-C9,126.8
N7-C8-C10,110.5
C9-C8-C10,122.7